## Calculated torsional profiles (isolated molecules, the rest relaxed at each angle, atoms numbered as in the SMILES, hydrogens last, ±0.4 kJ/mol)

### COc1ccc([C@@H]2CC=CCC2)cc1

| C5-C6-C7-C8 angle (degrees) | relative energy (kJ/mol) |
| --- | --- |
| 0 | 6 |
| 60 | 0 |
| 120 | 5 |
| 180 | 5 |
| 240 | 0 |
| 300 | 4 |

### CC(C)(C)[C@@H]1C[N@@]1CC#N

| C6-N7-C8-C9 angle (degrees) | relative energy (kJ/mol) |
| --- | --- |
| 0 | 8 |
| 60 | 5 |
| 120 | 9 |
| 180 | 8 |
| 240 | 12 |
| 300 | 8 |

### CC#C[C@@H](Br)CC

| C3-C4-C6-C7 angle (degrees) | relative energy (kJ/mol) |
| --- | --- |
| 0 | 21 |
| 60 | 0 |
| 120 | 17 |
| 180 | 1 |
| 240 | 25 |
| 300 | 0 |

### O=C(O)C1=CCC1

| O1-C2-C4-C5 angle (degrees) | relative energy (kJ/mol) |
| --- | --- |
| 0 | 2 |
| 60 | 16 |
| 120 | 14 |
| 180 | 0 |
| 240 | 14 |
| 300 | 16 |